Reaction enthalpies from bond strengths (calculated, gas phase, 298.15 K, bond dissociation enthalpies in kcal/mol, from a machine-learned potential, ±0.5 kcal/mol):

C=C(C)c1ccco1 (2-isopropenylfuran) + CCl (chloromethane) → C=C(C)C (isobutene) + Clc1ccco1 (2-chlorofuran)
Broken: C-C in C=C(C)c1ccco1 (2-isopropenylfuran) 124.0, C-Cl in CCl (chloromethane) 83.6
Formed: C-C in C=C(C)C (isobutene) 99.2, C-Cl in Clc1ccco1 (2-chlorofuran) 101.1
ΔH = 207.6 - 200.3 = 7.3 kcal/mol